Calculated enthalpies of isomers (isolated molecules, 298.15 K)

C4H8N2 (±0.16 kcal/mol)

| isomer | ΔH relative to the lowest isomer listed (kcal/mol) |
| --- | --- |
| C=CC/N=N/C | 0.0 |
| C=CC/N=N\C | 8.8 |

C3H4ClNS (±0.3 kcal/mol)

| isomer | ΔH relative to the lowest isomer listed (kcal/mol) |
| --- | --- |
| N#CC[C@@H](S)Cl | 0.0 |
| S=C=NCCCl | 0.7 |
| N#CCSCCl | 3.0 |
| S/C=C\C=N\Cl | 32.3 |

C11H21ClN2O (±0.7 kcal/mol)

| isomer | ΔH relative to the lowest isomer listed (kcal/mol) |
| --- | --- |
| C[C@@H]1[C@@H](Cl)[C@H](C(C)(C)C)C[C@H]1NC(N)=O | 0.0 |
| C[C@@H]1NC[C@@H]2[C@@H](Cl)CCC[C@]2(N(C)C)O1 | 34.9 |
| CN[C@@]12NC[C@@H](Cl)C[C@H]1CCC[C@H]2OC | 40.2 |